# Computed geometry (isolated molecules, Å, at the energy minimum)

## N#CC[C@@H]1CC[C@H]1N, C6H10N2

18
N#CC[C@@H]1CC[C@H]1N C6H10N2
H -0.531 0.510 2.610
C 0.090 -0.228 0.668
N -1.488 2.854 0.745
C -0.917 0.443 1.593
H 2.283 0.303 0.824
H 1.526 0.359 -2.024
H -1.298 -1.527 -2.155
H 1.757 -1.166 -1.139
C 1.386 0.492 0.241
C 1.250 -0.201 -1.133
H 1.226 1.567 0.158
C -0.257 -0.385 -0.821
H 0.331 -1.212 1.076
N -1.011 -1.559 -1.187
C -1.252 1.793 1.139
H -0.806 0.497 -1.155
H -0.454 -2.395 -1.065
H -1.835 -0.145 1.625

Rotational constants (GHz): 3.167, 1.457, 1.289

## N#CC[C@@H]1CC[C@@H]1O, C6H9NO

17
N#CC[C@@H]1CC[C@@H]1O C6H9NO
C 0.415 1.105 0.940
C 0.467 0.407 -0.413
H -1.876 -1.348 -1.458
C -0.804 0.646 -1.261
H 1.421 0.612 -0.897
C -1.366 -0.702 -0.750
H -0.503 0.853 1.470
C 1.549 0.705 1.775
C 0.053 -1.091 -0.329
H -1.989 -0.575 0.133
H 0.445 2.187 0.809
H 0.560 -1.670 -1.104
H -0.587 0.627 -2.326
O 0.106 -1.738 0.916
H -1.379 1.542 -1.034
N 2.467 0.358 2.386
H 1.021 -1.917 1.146

Rotational constants (GHz): 3.821, 1.562, 1.233

## N#CC[C@@H]1CC[C@@H]1c1ccc(F)cc1, C12H12FN

26
N#CC[C@@H]1CC[C@@H]1c1ccc(F)cc1 C12H12FN
H -3.468 0.757 0.118
H 2.332 2.881 -0.038
H 3.695 -1.156 -0.245
C -1.744 -0.657 -0.234
H 1.450 -1.954 0.449
N -0.046 -3.108 -1.972
H -1.346 1.353 2.086
C -1.189 -0.775 -1.645
H -2.430 -1.482 -0.041
C 1.635 -0.893 0.350
C 0.865 1.373 0.465
C 2.895 -0.460 -0.044
H -0.456 0.010 -1.833
C 0.600 0.011 0.610
H -1.935 1.517 -0.345
C -1.759 0.482 1.584
C 2.120 1.828 0.071
C -0.756 -0.529 0.976
C -0.545 -2.071 -1.855
C -2.386 0.679 0.187
H 0.093 2.103 0.666
C 3.112 0.899 -0.177
H -1.992 -0.665 -2.375
H -2.447 -0.020 2.260
H -0.625 -1.453 1.535
F 4.327 1.331 -0.555

Rotational constants (GHz): 1.037, 0.506, 0.390

## N#Cc1ccc([C@@H]2CC[C@@H]2CCl)cc1, C12H12ClN

26
N#Cc1ccc([C@@H]2CC[C@@H]2CCl)cc1 C12H12ClN
H 1.367 0.313 2.445
C -1.135 -2.124 -0.038
H -0.427 -1.786 -0.792
C -0.619 0.065 1.383
H -1.475 0.642 1.726
H -2.051 1.367 -0.464
C 1.665 1.163 -1.475
C -0.596 1.866 -1.947
C 1.189 2.364 -3.555
H 0.535 -2.512 2.712
C -0.104 0.679 0.112
H -1.694 -1.732 1.980
H 1.967 0.141 0.368
H 0.009 -0.194 3.458
C 0.748 1.791 -2.317
H -1.092 -3.207 0.038
C -0.886 -1.477 1.294
N 1.551 2.826 -4.554
C -1.008 1.313 -0.745
H 2.705 1.111 -1.762
H 1.266 -1.881 1.226
Cl -2.769 -1.717 -0.648
H -1.305 2.356 -2.599
C 1.237 0.615 -0.273
C 0.482 -1.722 1.967
C 0.443 -0.261 2.462

Rotational constants (GHz): 0.997, 0.379, 0.308

## N#Cc1ccc([C@@H]2CC[C@@H]2CF)cc1, C12H12FN

26
N#Cc1ccc([C@@H]2CC[C@@H]2CF)cc1 C12H12FN
H -2.663 -1.564 -2.321
C 2.835 0.814 0.075
C 2.503 1.565 1.204
C -1.220 -1.898 0.777
C 1.826 0.237 -0.681
H 2.085 -0.338 -1.560
H 3.872 0.692 -0.202
H -2.327 0.786 -0.395
H -0.163 -0.436 -2.170
C 0.479 0.390 -0.336
H -1.695 -2.856 0.987
N 4.372 2.652 2.634
C -2.528 -1.186 -1.310
C 0.166 1.146 0.796
C 1.165 1.731 1.560
C -0.568 -0.283 -1.169
H -2.211 0.891 -2.163
H 0.914 2.316 2.433
C 3.537 2.168 1.994
H -0.864 1.273 1.092
C -1.179 -1.647 -0.707
H -0.221 -1.883 1.214
H -3.419 -1.394 -0.723
H -0.718 -2.524 -1.165
C -2.006 0.269 -1.295
F -1.971 -0.922 1.431

Rotational constants (GHz): 1.744, 0.359, 0.336

## N#Cc1ccc([C@@H]2CC[C@@H]2CN)cc1, C12H14N2

28
N#Cc1ccc([C@@H]2CC[C@@H]2CN)cc1 C12H14N2
C -0.047 -3.576 -2.943
H 1.525 -1.429 -3.110
C 0.008 2.045 2.230
H 1.840 0.279 1.467
C 0.570 -0.664 0.069
H 0.011 1.970 -1.280
C -0.279 -1.748 0.289
H 0.189 0.034 3.259
H -1.656 0.549 -0.389
C 0.809 0.378 1.119
N -0.219 -4.370 -3.768
C -0.443 2.195 -0.308
H -0.786 -1.844 1.239
C 1.022 -1.513 -2.158
N -1.727 1.521 -0.112
H -2.427 1.936 -0.712
H 1.468 2.450 0.581
C 0.165 -2.591 -1.922
H -0.630 3.271 -0.287
C -0.131 0.511 2.335
C 0.558 1.888 0.792
H 0.759 2.442 2.910
C -0.484 -2.709 -0.693
H -0.913 2.616 2.324
H -1.141 -3.547 -0.514
C 1.219 -0.566 -1.167
H 1.888 0.265 -1.351
H -1.148 0.206 2.096

Rotational constants (GHz): 1.737, 0.365, 0.351